# Conformers, computed (gas phase, atoms numbered as in the SMILES, hydrogens last, machine-learned potential, ±0.004 eV)

## CC(C)[C@H]1CO[C@H]([N+](=O)[O-])C1

| conformer | shape | relative energy (eV) |
| --- | --- | --- |
| 1 | C1-C2-C4-C5 60°; O6-C7-N8-O9 -23° | 0.000 |
| 2 | C1-C2-C4-C5 169°; O6-C7-N8-O9 159° | 0.066 |
| 3 | C1-C2-C4-C5 175°; O6-C7-N8-O9 -26° | 0.079 |
| 4 | C1-C2-C4-C5 -54°; O6-C7-N8-O9 -26° | 0.079 |
| 5 | C1-C2-C4-C5 61°; O6-C7-N8-O9 156° | 0.104 |

## O=C(O)C[SiH2]CC1CCC1

| conformer | shape | relative energy (eV) |
| --- | --- | --- |
| 1 | O1-C2-O3-H11 0°; O1-C2-C4-Si5 -88°; C2-C4-Si5-C6 -58°; C4-Si5-C6-C7 -59°; Si5-C6-C7-C8 -171° | 0.000 |
| 2 | O1-C2-O3-H11 0°; O1-C2-C4-Si5 99°; C2-C4-Si5-C6 -58°; C4-Si5-C6-C7 68°; Si5-C6-C7-C8 59° | 0.007 |
| 3 | O1-C2-O3-H11 0°; O1-C2-C4-Si5 -91°; C2-C4-Si5-C6 49°; C4-Si5-C6-C7 -105°; Si5-C6-C7-C8 69° | 0.027 |
| 4 | O1-C2-O3-H11 -1°; O1-C2-C4-Si5 87°; C2-C4-Si5-C6 175°; C4-Si5-C6-C7 177°; Si5-C6-C7-C8 -175° | 0.042 |
| 5 | O1-C2-O3-H11 0°; O1-C2-C4-Si5 -2°; C2-C4-Si5-C6 63°; C4-Si5-C6-C7 176°; Si5-C6-C7-C8 -68° | 0.077 |

## FC(F)(F)c1ccc([C@H]2CC[C@H]([C@H]3CO3)C2)cc1

| conformer | shape | relative energy (eV) |
| --- | --- | --- |
| 1 | F1-C2-C5-C6 -149°; C7-C8-C9-C10 115°; C11-C12-C13-C14 -147° | 0.000 |
| 2 | F1-C2-C5-C6 32°; C7-C8-C9-C10 -57°; C11-C12-C13-C14 -154° | 0.004 |
| 3 | F1-C2-C5-C6 -76°; C7-C8-C9-C10 122°; C11-C12-C13-C14 95° | 0.009 |
| 4 | F1-C2-C5-C6 -97°; C7-C8-C9-C10 -71°; C11-C12-C13-C14 95° | 0.017 |
| 5 | F1-C2-C5-C6 -150°; C7-C8-C9-C10 128°; C11-C12-C13-C14 -157° | 0.027 |